Calculated conformers (isolated molecules, atoms numbered as in the SMILES, hydrogens last, ±0.004 eV)

**NC(=O)[C@H]1COC(=O)[C@@H]1C=O**

conformer	shape	energy above the lowest (eV)
1	H12-N1-C2-O3 -172°; N1-C2-C4-C5 167°; C7-C9-C10-O11 -135°; hydrogen bond N1-H···O11 2.17 Å	0.000
2	H12-N1-C2-O3 -168°; N1-C2-C4-C5 77°; C7-C9-C10-O11 -123°	0.160
3	H12-N1-C2-O3 3°; N1-C2-C4-C5 -31°; C7-C9-C10-O11 -112°	0.199

**C=Cc1cnsc1/N=N/[C@H]1C[C@H](C=C)CN[C@@H]1C(C)C**

conformer	shape	energy above the lowest (eV)
1	C1-C2-C3-C4 1°; S6-C7-N8-N9 1°; N8-N9-C10-C11 113°; C11-C12-C13-C14 -123°; N16-C17-C18-C19 175°; N9 on C10 axial; C13 on C12 equatorial; C18 on C17 axial	0.000
2	C1-C2-C3-C4 0°; S6-C7-N8-N9 0°; N8-N9-C10-C11 133°; C11-C12-C13-C14 123°; N16-C17-C18-C19 72°	0.083
3	C1-C2-C3-C4 172°; S6-C7-N8-N9 -5°; N8-N9-C10-C11 -74°; C11-C12-C13-C14 -136°; N16-C17-C18-C19 63°; N9 on C10 equatorial; C13 on C12 axial; C18 on C17 equatorial	0.111
4	C1-C2-C3-C4 178°; S6-C7-N8-N9 -3°; N8-N9-C10-C11 110°; C11-C12-C13-C14 -1°; N16-C17-C18-C19 164°; N9 on C10 axial; C13 on C12 equatorial; C18 on C17 axial	0.114
5	C1-C2-C3-C4 25°; S6-C7-N8-N9 -170°; N8-N9-C10-C11 102°; C11-C12-C13-C14 -123°; N16-C17-C18-C19 52°; N9 on C10 axial; C13 on C12 equatorial; C18 on C17 axial	0.162

**NCNC(=O)[C@H](N)Cl**

conformer	shape	energy above the lowest (eV)
1	H9-N1-C2-N3 -57°; N1-C2-N3-C4 -73°; C2-N3-C4-O5 7°; N3-C4-C6-N7 -157°; C4-C6-N7-H15 -168°	0.000
2	H9-N1-C2-N3 170°; N1-C2-N3-C4 80°; C2-N3-C4-O5 10°; N3-C4-C6-N7 -155°; C4-C6-N7-H15 -42°	0.050
3	H9-N1-C2-N3 -160°; N1-C2-N3-C4 -162°; C2-N3-C4-O5 8°; N3-C4-C6-N7 -156°; C4-C6-N7-H15 -168°	0.071
4	H9-N1-C2-N3 62°; N1-C2-N3-C4 -69°; C2-N3-C4-O5 0°; N3-C4-C6-N7 -18°; C4-C6-N7-H15 168°	0.071
5	H9-N1-C2-N3 78°; N1-C2-N3-C4 -143°; C2-N3-C4-O5 0°; N3-C4-C6-N7 -18°; C4-C6-N7-H15 168°	0.159

**CC(=O)c1ncc2cccc(C#N)c2n1**

conformer	shape	energy above the lowest (eV)
1	C1-C2-C4-N5 -180°	0.000
2	C1-C2-C4-N5 -1°	0.074